**Calculated geometry of FC(F)(F)c1nnncc1O[C@H]1O[C@H]1[C@@H](CS)c1ncon1, C10H8F3N5O3S (gas phase, Å, at the energy minimum)**

30
C10H8F3N5O3S
H 0.70 1.02 -0.12
N -0.52 2.87 -2.68
C -0.83 4.10 -2.44
N -1.81 -2.69 3.86
O -1.77 0.08 -0.64
C -0.05 2.47 -1.44
O -0.11 -1.19 0.47
C -0.92 -1.03 -0.65
H 2.48 1.58 -1.76
C -0.62 0.10 -1.52
F 1.90 -0.62 2.40
N -0.07 3.40 -0.53
C -2.09 -1.83 1.74
C 0.46 1.09 -1.18
H -0.87 0.02 -2.57
C 0.05 -2.04 2.67
F 2.08 -2.64 1.67
N -2.60 -2.34 2.87
C -0.72 -1.67 1.57
F 2.11 -2.26 3.79
H 2.57 -0.81 -0.56
O -0.60 4.51 -1.20
S 2.38 -0.83 -1.88
C 1.55 -1.89 2.65
H 1.48 0.98 -3.08
H -2.81 -1.55 0.98
N -0.50 -2.53 3.77
H -1.34 -1.96 -1.02
H -1.25 4.82 -3.12
C 1.71 0.85 -2.02

Rotational constants (GHz): 0.417, 0.158, 0.138